**Conformers of C=CCN/C=C\c1ccc(OC)cc1 (computed, gas phase, atoms numbered as in the SMILES, hydrogens last, machine-learned potential, ±0.1 kcal/mol)**

conformer  shape                                                                                           energy above the lowest (kcal/mol)
1          C1-C2-C3-N4 1°; C2-C3-N4-C5 73°; C3-N4-C5-C6 -151°; C5-C6-C7-C8 -36°; C9-C10-O11-C12 0°         0.00
2          C1-C2-C3-N4 -120°; C2-C3-N4-C5 -170°; C3-N4-C5-C6 -151°; C5-C6-C7-C8 147°; C9-C10-O11-C12 179°  0.47
3          C1-C2-C3-N4 120°; C2-C3-N4-C5 170°; C3-N4-C5-C6 152°; C5-C6-C7-C8 34°; C9-C10-O11-C12 179°      0.58
4          C1-C2-C3-N4 126°; C2-C3-N4-C5 -70°; C3-N4-C5-C6 -154°; C5-C6-C7-C8 148°; C9-C10-O11-C12 179°    0.73
5          C1-C2-C3-N4 -7°; C2-C3-N4-C5 170°; C3-N4-C5-C6 152°; C5-C6-C7-C8 34°; C9-C10-O11-C12 0°         0.77